# Enthalpies of isomers (calculated, isolated molecules, 298.15 K)

## C11H23NSi (±0.2 kcal/mol)

| isomer | ΔH relative to the lowest isomer listed (kcal/mol) |
| --- | --- |
| CN(C)[C@@H]1C=CCC[C@@H]1[Si](C)(C)C | 1.4 |
| CN(C)[C@@H]1C=CCC[C@H]1[Si](C)(C)C | 0.0 |

## C8H8ClNO (±0.5 kcal/mol)

| isomer | ΔH relative to the lowest isomer listed (kcal/mol) |
| --- | --- |
| Cl/C=N\COc1ccccc1 | 8.5 |
| OC/N=C/c1ccc(Cl)cc1 | 0.0 |

## C7H11N (±0.18 kcal/mol)

| isomer | ΔH relative to the lowest isomer listed (kcal/mol) |
| --- | --- |
| C#CC/C=C(/C)CN | 0.7 |
| C#CC/C=C(\C)CN | 0.0 |

## C12H15NO (±0.2 kcal/mol)

| isomer | ΔH relative to the lowest isomer listed (kcal/mol) |
| --- | --- |
| NC(=O)[C@@H]1CCC[C@@H]1c1ccccc1 | 1.2 |
| NC(=O)[C@@H]1CCC[C@H]1c1ccccc1 | 0.0 |

## C4H9Br (±0.2 kcal/mol)

| isomer | ΔH relative to the lowest isomer listed (kcal/mol) |
| --- | --- |
| CC(C)CBr | 4.3 |
| CC[C@@H](C)Br | 3.1 |
| CC(C)(C)Br | 0.0 |

## C5H6BN3O4 (±0.6 kcal/mol)

| isomer | ΔH relative to the lowest isomer listed (kcal/mol) |
| --- | --- |
| COB(O)c1cncnc1[N+](=O)[O-] | 11.7 |
| C=Cc1c([N+](=O)[O-])cnn1B(O)O | 0.0 |